Computed tautomers (isolated molecules, 298.15 K, ±1.5 kJ/mol):

| tautomer A | tautomer B | ΔH (A to B) (kJ/mol) | ΔG (A to B) (kJ/mol) |
| --- | --- | --- | --- |
| C=NC(=O)CC(F)F | C=NC(O)=CC(F)F | 52.6 | 55.6 |